A distorted molecule, calculated positions (nm) and forces (kJ/mol/nm, ±9). Atoms in the order of the SMILES, hydrogens last

**C=CCC(=O)N(C)Cc1ccc(C)cc1**

Energy above the relaxed shape: 273.6 kJ/mol

atom	x (nm)	y (nm)	z (nm)	Fx (kJ/mol/nm)	Fy (kJ/mol/nm)	Fz (kJ/mol/nm)
C1	0.2316	-0.1483	0.0631	15	22	-5
C2	0.2061	-0.2789	0.0604	22	-22	4
C3	0.0698	-0.3419	0.0681	-4	-14	19
C4	-0.0434	-0.2416	0.0780	-1	0	12
O5	-0.0948	-0.2173	0.1865	8	35	-11
N6	-0.0855	-0.1810	-0.0364	13	32	1
C7	-0.0177	-0.1882	-0.1642	2	-26	14
C8	-0.1889	-0.0785	-0.0260	-97	-24	-183
C9	-0.1306	0.0599	-0.0131	-687	-1346	-440
C10	-0.0760	0.1019	0.1084	-3204	-6049	-1834
C11	-0.0299	0.2179	0.0909	5725	4627	12389
C12	-0.0116	0.3143	0.0102	-365	3124	-5846
C13	0.0491	0.4510	0.0240	31	-249	418
C14	-0.0663	0.2719	-0.1105	-159	660	-1506
C15	-0.1252	0.1462	-0.1220	-79	-38	-199
H16	0.3332	-0.1118	0.0589	-9	-2	2
H17	0.1528	-0.0744	0.0703	0	0	3
H18	0.2889	-0.3487	0.0541	-20	12	-1
H19	0.0556	-0.4097	-0.0162	-5	-6	-14
H20	0.0633	-0.4023	0.1586	-1	6	-6
H21	-0.0901	-0.2103	-0.2427	-6	5	-2
H22	0.0581	-0.2654	-0.1636	2	-2	-3
H23	0.0309	-0.0932	-0.1872	5	12	-10
H24	-0.2507	-0.0847	-0.1157	-21	-48	-14
H25	-0.2496	-0.1028	0.0608	-4	12	8
H26	-0.0793	0.0351	0.1935	238	445	132
H27	0.0246	0.2584	0.2142	-1247	-901	-2855
H28	-0.0250	0.5229	0.0590	-17	-54	23
H29	0.0873	0.4868	-0.0715	-58	-115	-7
H30	0.1311	0.4506	0.0955	-17	-49	51
H31	-0.0629	0.3374	-0.1967	-83	-60	-175
H32	-0.1674	0.1153	-0.2169	18	12	36